Calculated acidities (isolated molecules, 298.15 K, from a machine-learned potential, ±2 kJ/mol)

**N#CCC1C(=O)OCC1C=O**

ion formed	atom	deprotonation enthalpy (kJ/mol)
N#CCC1C(=O)OC[C-]1C=O	C	1423.2
N#CC[C-]1C(=O)OCC1C=O	C	1435.7
N#C[CH-]C1C(=O)OCC1C=O	C	1489.6

**N#CCC1C(=O)OCC1CCO**

ion formed	atom	deprotonation enthalpy (kJ/mol)
N#CCC1C(=O)OCC1CC[O-]	O	1476.5
N#CC[C-]1C(=O)OCC1CCO	C	1476.8
N#C[CH-]C1C(=O)OCC1CCO	C	1496.1